A distorted molecule: calculated positions (Å), displacements from the relaxed shape (Å), forces (meV/Å, ±9) and work on the way back, half of force times distance (meV); atoms in the order of the SMILES, hydrogens last

## COS(=O)(=O)c1cccc(Oc2ccccc2)c1

| atom | x (Å) | y (Å) | z (Å) | dx (Å) | dy (Å) | dz (Å) | Fx (meV/Å) | Fy (meV/Å) | Fz (meV/Å) | work (meV) |
| --- | --- | --- | --- | --- | --- | --- | --- | --- | --- | --- |
| C1 | 2.759 | -3.017 | -0.679 | -0.047 | -0.001 | 0.024 | 3598 | 293 | -1278 | 100 |
| O2 | 2.889 | -1.679 | -0.159 | -0.002 | 0.009 | -0.004 | -516 | -772 | -173 | 3 |
| S3 | 2.231 | -1.483 | 1.255 | -0.036 | -0.009 | -0.025 | 2688 | -80 | 756 | 57 |
| O4 | 2.606 | -2.562 | 2.094 | 0.003 | 0.028 | -0.006 | -180 | -671 | 110 | 10 |
| O5 | 2.604 | -0.181 | 1.609 | -0.031 | -0.030 | -0.026 | 186 | 1493 | 318 | 29 |
| C6 | 0.600 | -1.527 | 0.963 | 0.060 | 0.000 | 0.007 | -3581 | 921 | -924 | 111 |
| C7 | -0.190 | -2.600 | 1.345 | 0.005 | 0.039 | 0.002 | -533 | -1055 | -180 | 22 |
| C8 | -1.556 | -2.661 | 1.034 | 0.005 | -0.004 | -0.030 | 515 | 1010 | 258 | 5 |
| C9 | -2.155 | -1.559 | 0.408 | 0.007 | 0.027 | -0.017 | -2022 | -2171 | 381 | 40 |
| C10 | -1.415 | -0.488 | 0.059 | -0.013 | -0.011 | 0.009 | 2280 | 2194 | -267 | 28 |
| O11 | -2.049 | 0.546 | -0.592 | 0.029 | 0.030 | 0.010 | -650 | -1603 | -5 | 33 |
| C12 | -1.470 | 1.767 | -0.689 | 0.036 | -0.007 | -0.022 | -145 | 108 | 2367 | 29 |
| C13 | -1.364 | 2.329 | -1.901 | 0.001 | -0.022 | 0.018 | 553 | 1206 | -2181 | 33 |
| C14 | -0.857 | 3.633 | -2.007 | 0.002 | -0.011 | 0.009 | 307 | 730 | 219 | 3 |
| C15 | -0.477 | 4.375 | -0.876 | 0.017 | 0.033 | -0.005 | -1750 | -4506 | 789 | 91 |
| C16 | -0.641 | 3.755 | 0.406 | 0.003 | 0.007 | 0.027 | -210 | -62 | -1413 | 20 |
| C17 | -1.169 | 2.461 | 0.499 | -0.011 | -0.001 | 0.010 | 654 | 944 | -770 | 8 |
| C18 | -0.025 | -0.418 | 0.342 | 0.014 | 0.021 | 0.035 | -1027 | -1533 | 30 | 23 |
| H19 | 3.254 | -3.756 | -0.041 | -0.020 | -0.031 | -0.014 | -198 | 382 | 71 | 4 |
| H20 | 1.790 | -3.305 | -0.887 | 0.025 | -0.021 | -0.010 | -2216 | -262 | -228 | 24 |
| H21 | 3.339 | -2.966 | -1.645 | -0.003 | 0.004 | -0.001 | -731 | -155 | 1008 | 0 |
| H22 | 0.254 | -3.446 | 1.839 | -0.036 | 0.005 | -0.022 | 239 | -49 | 160 | 6 |
| H23 | -2.153 | -3.498 | 1.372 | 0.005 | 0.010 | 0.015 | 87 | 50 | -169 | 1 |
| H24 | -3.244 | -1.583 | 0.188 | -0.023 | 0.000 | -0.019 | 954 | 153 | 133 | 12 |
| H25 | -1.631 | 1.803 | -2.821 | 0.022 | 0.014 | -0.027 | 10 | -12 | 511 | 7 |
| H26 | -0.743 | 4.088 | -2.995 | 0.004 | -0.012 | -0.006 | -95 | -223 | 346 | 0 |
| H27 | -0.114 | 5.307 | -0.974 | -0.019 | -0.036 | -0.025 | 1211 | 3028 | -222 | 63 |
| H28 | -0.372 | 4.300 | 1.289 | -0.009 | 0.013 | 0.016 | 41 | 96 | 314 | -3 |
| H29 | -1.302 | 1.993 | 1.455 | -0.019 | 0.000 | 0.000 | -69 | -166 | 190 | -1 |
| H30 | 0.526 | 0.427 | 0.032 | -0.040 | 0.014 | 0.003 | 602 | 714 | -152 | 7 |

Sum of the work: 765 meV. Energy above the relaxed shape: 744 meV